**Conformers (computed, gas phase, atoms numbered as in the SMILES, hydrogens last, ±0.004 eV)**

CC(=O)O[C@H](O)C(=O)OCC(C)(C)C:

| conformer | shape | ΔE (eV) |
| --- | --- | --- |
| 1 | C1-C2-O4-C5 -177°; C2-O4-C5-O6 70°; O4-C5-O6-H19 -101°; O4-C5-C7-O8 138°; C5-C7-O9-C10 -173° | 0.000 |
| 2 | C1-C2-O4-C5 176°; C2-O4-C5-O6 -90°; O4-C5-O6-H19 -89°; O4-C5-C7-O8 103°; C5-C7-O9-C10 173°; hydrogen bond O6-H···O8 2.13 Å | 0.003 |
| 3 | C1-C2-O4-C5 175°; C2-O4-C5-O6 -91°; O4-C5-O6-H19 -87°; O4-C5-C7-O8 101°; C5-C7-O9-C10 173°; hydrogen bond O6-H···O8 2.15 Å | 0.004 |
| 4 | C1-C2-O4-C5 177°; C2-O4-C5-O6 69°; O4-C5-O6-H19 -77°; O4-C5-C7-O8 -40°; C5-C7-O9-C10 -179°; hydrogen bond O6-H···O3 2.25 Å | 0.021 |
| 5 | C1-C2-O4-C5 175°; C2-O4-C5-O6 -91°; O4-C5-O6-H19 -89°; O4-C5-C7-O8 103°; C5-C7-O9-C10 179°; hydrogen bond O6-H···O8 2.14 Å | 0.028 |

CC(=O)O[C@H](O)C(=O)OCC(N)=O:

| conformer | shape | ΔE (eV) |
| --- | --- | --- |
| 1 | C1-C2-O4-C5 -175°; C2-O4-C5-O6 74°; O4-C5-O6-H18 -112°; O4-C5-C7-O8 139°; C5-C7-O9-C10 -172°; hydrogen bond O6-H···O8 2.16 Å; hydrogen bond N12-H···O3 2.00 Å | 0.000 |
| 2 | C1-C2-O4-C5 180°; C2-O4-C5-O6 179°; O4-C5-O6-H18 -68°; O4-C5-C7-O8 50°; C5-C7-O9-C10 -176°; hydrogen bond N12-H···O3 2.04 Å | 0.036 |
| 3 | C1-C2-O4-C5 175°; C2-O4-C5-O6 68°; O4-C5-O6-H18 -71°; O4-C5-C7-O8 -34°; C5-C7-O9-C10 178°; hydrogen bond O6-H···O3 2.16 Å | 0.089 |